Calculated conformers (isolated molecules, atoms numbered as in the SMILES, hydrogens last, ±0.1 kcal/mol)

NS(=O)(=O)[C@H]1C[C@@H](CSc2cccnc2)Nc2ocnc21

conformer,shape,relative energy (kcal/mol)
1,H22-N1-S2-O3 -61°; N1-S2-C5-C6 -179°; C6-C7-C8-S9 180°; C7-C8-S9-C10 66°; C8-S9-C10-C11 -115°; hydrogen bond N1-H···N20 2.22 Å,0.00
2,H22-N1-S2-O3 167°; N1-S2-C5-C6 -179°; C6-C7-C8-S9 176°; C7-C8-S9-C10 -111°; C8-S9-C10-C11 38°; hydrogen bond N1-H···N20 2.23 Å,0.80
3,H22-N1-S2-O3 88°; N1-S2-C5-C6 176°; C6-C7-C8-S9 180°; C7-C8-S9-C10 68°; C8-S9-C10-C11 70°,0.98
4,H22-N1-S2-O3 167°; N1-S2-C5-C6 -178°; C6-C7-C8-S9 -174°; C7-C8-S9-C10 -83°; C8-S9-C10-C11 -57°; hydrogen bond N1-H···N20 2.22 Å,1.11
5,H22-N1-S2-O3 167°; N1-S2-C5-C6 -179°; C6-C7-C8-S9 -71°; C7-C8-S9-C10 -67°; C8-S9-C10-C11 -69°; hydrogen bond N1-H···N20 2.22 Å,1.73

NS(=O)(=O)[C@@H]1C[C@H](NO)C1

conformer,shape,relative energy (kcal/mol)
1,H11-N1-S2-O3 -129°; N1-S2-C5-C6 -67°; C6-C7-N8-O9 62°; C7-N8-O9-H18 125°,0.00
2,H11-N1-S2-O3 -127°; N1-S2-C5-C6 -68°; C6-C7-N8-O9 -167°; C7-N8-O9-H18 -125°,0.08
3,H11-N1-S2-O3 -127°; N1-S2-C5-C6 170°; C6-C7-N8-O9 -67°; C7-N8-O9-H18 122°,0.20
4,H11-N1-S2-O3 -133°; N1-S2-C5-C6 53°; C6-C7-N8-O9 -65°; C7-N8-O9-H18 125°,0.37
5,H11-N1-S2-O3 -130°; N1-S2-C5-C6 171°; C6-C7-N8-O9 177°; C7-N8-O9-H18 126°,0.63

NS(=O)(=O)[C@H]1C[C@H](NO)C[C@@H](C(=O)O)C1

conformer,shape,relative energy (kcal/mol)
1,H16-N1-S2-O3 -127°; N1-S2-C5-C6 175°; C6-C7-N8-O9 73°; C7-N8-O9-H23 -125°; C10-C11-C12-O13 9°; S2 on C5 equatorial; N8 on C7 axial; C12 on C11 equatorial,0.00
2,H16-N1-S2-O3 126°; N1-S2-C5-C6 62°; C6-C7-N8-O9 166°; C7-N8-O9-H23 126°; C10-C11-C12-O13 105°; S2 on C5 equatorial; N8 on C7 axial; C12 on C11 equatorial,0.36
3,H16-N1-S2-O3 -2°; N1-S2-C5-C6 62°; C6-C7-N8-O9 73°; C7-N8-O9-H23 -128°; C10-C11-C12-O13 -107°; S2 on C5 equatorial; N8 on C7 axial; C12 on C11 equatorial,0.99
4,H16-N1-S2-O3 -4°; N1-S2-C5-C6 -63°; C6-C7-N8-O9 -179°; C7-N8-O9-H23 -125°; C10-C11-C12-O13 25°; S2 on C5 equatorial; N8 on C7 axial; C12 on C11 equatorial,2.37
5,H16-N1-S2-O3 -2°; N1-S2-C5-C6 61°; C6-C7-N8-O9 -179°; C7-N8-O9-H23 -124°; C10-C11-C12-O13 17°; S2 on C5 equatorial; N8 on C7 axial; C12 on C11 equatorial,2.42

NS(=O)(=O)[C@H]1C[C@@H](Nc2cnsc2)OCN1

conformer,shape,relative energy (kcal/mol)
1,H17-N1-S2-O3 -146°; N1-S2-C5-C6 169°; C6-C7-N8-C9 -176°; C7-N8-C9-C10 12°; S2 on C5 equatorial; N8 on C7 equatorial,0.00
2,H17-N1-S2-O3 -147°; N1-S2-C5-C6 169°; C6-C7-N8-C9 -156°; C7-N8-C9-C10 -28°; S2 on C5 equatorial; N8 on C7 equatorial,1.53
3,H17-N1-S2-O3 6°; N1-S2-C5-C6 -75°; C6-C7-N8-C9 -175°; C7-N8-C9-C10 14°; S2 on C5 equatorial; N8 on C7 equatorial,1.80
4,H17-N1-S2-O3 -38°; N1-S2-C5-C6 -61°; C6-C7-N8-C9 -176°; C7-N8-C9-C10 18°; S2 on C5 equatorial; N8 on C7 equatorial,2.40
5,H17-N1-S2-O3 2°; N1-S2-C5-C6 52°; C6-C7-N8-C9 -90°; C7-N8-C9-C10 -164°; S2 on C5 equatorial; N8 on C7 equatorial,4.02

NS(=O)(=O)[C@H]1C[C@H](OC(F)(F)F)CO[C@H]1Cl

conformer,shape,relative energy (kcal/mol)
1,H17-N1-S2-O3 -112°; N1-S2-C5-C6 -47°; C6-C7-O8-C9 138°; C7-O8-C9-F10 178°; S2 on C5 equatorial; O8 on C7 axial; Cl16 on C15 axial,0.00
2,H17-N1-S2-O3 -112°; N1-S2-C5-C6 -47°; C6-C7-O8-C9 106°; C7-O8-C9-F10 -56°; S2 on C5 equatorial; O8 on C7 axial; Cl16 on C15 axial,0.04
3,H17-N1-S2-O3 121°; N1-S2-C5-C6 -161°; C6-C7-O8-C9 137°; C7-O8-C9-F10 57°; S2 on C5 equatorial; O8 on C7 axial; Cl16 on C15 axial,1.15
4,H17-N1-S2-O3 -140°; N1-S2-C5-C6 -162°; C6-C7-O8-C9 106°; C7-O8-C9-F10 -176°; S2 on C5 equatorial; O8 on C7 axial; Cl16 on C15 axial,1.23
5,H17-N1-S2-O3 -139°; N1-S2-C5-C6 75°; C6-C7-O8-C9 176°; C7-O8-C9-F10 -161°; S2 on C5 equatorial; O8 on C7 axial; Cl16 on C15 axial,1.85

NS(=O)(=O)[C@H]1C[C@@H](OC(F)(F)F)CO[C@@H]1Cl

conformer,shape,relative energy (kcal/mol)
1,H17-N1-S2-O3 -20°; N1-S2-C5-C6 158°; C6-C7-O8-C9 -105°; C7-O8-C9-F10 177°; S2 on C5 equatorial; O8 on C7 equatorial; Cl16 on C15 equatorial,0.00
2,H17-N1-S2-O3 0°; N1-S2-C5-C6 176°; C6-C7-O8-C9 -144°; C7-O8-C9-F10 64°,0.61
3,H17-N1-S2-O3 -137°; N1-S2-C5-C6 -58°; C6-C7-O8-C9 -144°; C7-O8-C9-F10 -176°,0.89
4,H17-N1-S2-O3 13°; N1-S2-C5-C6 176°; C6-C7-O8-C9 -104°; C7-O8-C9-F10 -64°,1.02